**Vibrations, calculated (gas phase, harmonic)**

Cl[C@@H]1CCC[C@@]1(Cl)O[C@@H]1CCCCNC1, C11H19Cl2NO

Frequencies (harmonic, cm-1): 46, 54, 57, 102, 118, 150, 158, 178, 201, 229, 270, 295, 321, 331, 370, 404, 429, 447, 486, 531, 550, 575, 616, 662, 740, 754, 765, 789, 843, 883, 903, 911, 925, 931, 971, 985, 1016, 1024, 1042, 1049, 1053, 1098, 1113, 1129, 1152, 1173, 1196, 1205, 1211, 1220, 1246, 1252, 1269, 1270, 1283, 1305, 1308, 1328, 1330, 1349, 1352, 1356, 1360, 1382, 1390, 1403, 1409, 1435, 1483, 1488, 1489, 1492, 1495, 1501, 1507, 1514, 1518, 2952, 2966, 3029, 3031, 3046, 3061, 3068, 3078, 3079, 3081, 3086, 3086, 3089, 3092, 3103, 3119, 3136, 3144, 3572
Zero-point energy: 8.058 eV
Entropy at 298.15 K (vibrations below 60 cm^-1 counted as 60): 512.9 J/(mol K)
Rotational constants (GHz): 0.897, 0.300, 0.266

Cl[C@@H]1CCC[C@]1(Cl)O[C@H]1CCCCNC1, C11H19Cl2NO

Frequencies (harmonic, cm-1): 30, 42, 59, 88, 122, 129, 164, 181, 246, 257, 273, 294, 312, 345, 354, 381, 437, 453, 499, 512, 590, 614, 661, 685, 735, 748, 778, 795, 840, 871, 878, 898, 905, 928, 947, 954, 987, 1002, 1052, 1055, 1069, 1075, 1088, 1120, 1159, 1171, 1198, 1206, 1216, 1236, 1239, 1252, 1260, 1269, 1277, 1291, 1304, 1319, 1345, 1350, 1360, 1368, 1372, 1380, 1391, 1401, 1416, 1436, 1472, 1482, 1482, 1488, 1496, 1499, 1499, 1507, 1513, 2933, 2953, 3017, 3029, 3050, 3054, 3069, 3075, 3077, 3080, 3082, 3088, 3095, 3105, 3121, 3137, 3145, 3152, 3574
Zero-point energy: 8.056 eV
Entropy at 298.15 K (vibrations below 60 cm^-1 counted as 60): 512.6 J/(mol K)
Rotational constants (GHz): 0.855, 0.287, 0.247

Cl[C@@H]1CCC[C@@H]2C[C@@H](Cl)C[C@@H]3OCN[C@]23CC1, C13H21Cl2NO

Frequencies (harmonic, cm-1): 40, 71, 90, 99, 126, 148, 161, 197, 216, 247, 285, 296, 328, 347, 361, 376, 419, 432, 451, 456, 481, 528, 582, 616, 636, 674, 709, 732, 758, 781, 824, 863, 880, 898, 911, 924, 940, 957, 978, 988, 1010, 1023, 1038, 1060, 1074, 1085, 1102, 1110, 1129, 1144, 1147, 1155, 1167, 1182, 1190, 1225, 1233, 1243, 1244, 1260, 1276, 1295, 1297, 1302, 1308, 1322, 1354, 1359, 1365, 1372, 1379, 1385, 1390, 1394, 1398, 1406, 1414, 1422, 1441, 1470, 1484, 1489, 1491, 1494, 1504, 1519, 1561, 3015, 3019, 3024, 3036, 3044, 3050, 3051, 3054, 3064, 3068, 3071, 3074, 3083, 3091, 3092, 3094, 3100, 3107, 3108, 3112, 3543
Zero-point energy: 9.077 eV
Entropy at 298.15 K (vibrations below 60 cm^-1 counted as 60): 518.4 J/(mol K)
Rotational constants (GHz): 0.572, 0.264, 0.230